Bond lengths and angles of Cc1ccc([C@@H]2C=CCC[C@H]2OC(F)(F)F)cc1, computed (gas phase, atoms numbered as in the SMILES, hydrogens last)

bond	length (Å)
C1-C2	1.503
C2:C3	1.395
C3:C4	1.389
C4:C5	1.395
C5-C6	1.510
C6-C7	1.508
C7=C8	1.335
C8-C9	1.501
C9-C10	1.525
C10-C11	1.514
C11-O12	1.448
O12-C13	1.333
C13-F14	1.322
C13-F15	1.337
C13-F16	1.344
C5:C17	1.391
C17:C18	1.391
C18:C2	1.393
C11-C6	1.525

angle	value (degrees)
C1-C2-C3	120.8
C1-C2-C18	121.2
C3-C2-C18	118.1
C2-C3-C4	121.0
C3-C4-C5	120.7
C4-C5-C6	120.9
C4-C5-C17	118.4
C6-C5-C17	120.7
C5-C6-C7	112.4
C5-C6-C11	111.1
C7-C6-C11	109.7
C6-C7-C8	124.1
C7-C8-C9	123.3
C8-C9-C10	111.3